# Proton affinities of O=C(NCCc1ccccc1)NCC1CC1, computed (gas phase, 298.15 K, from a machine-learned potential, ±0.6 kcal/mol)

ion formed	atom	proton affinity (kcal/mol)
[OH+]=C(NCCc1ccccc1)NCC1CC1	O	226.7